Enthalpies of homolysis, calculated (isolated molecules, 298.15 K, ±0.5 kcal/mol):

CS(=O)CC(=O)C(O)S:

| bond | radicals formed | enthalpy of homolysis (kcal/mol) |
| --- | --- | --- |
| C-S | [CH3] + O=[S]CC(=O)C(O)S | 56.7 |
| C-S | C[S]=O + [CH2]C(=O)C(O)S | 48.3 |
| C-C | [CH2]S(C)=O + O=[C]C(O)S | 88.1 |
| C-C | CS(=O)C[C]=O + O[CH]S | 80.9 |
| C-O | CS(=O)CC(=O)[CH]S + [OH] | 79.0 |
| C-S | CS(=O)CC(=O)[CH]O + [SH] | 55.3 |
| C-H | [CH2]S(=O)CC(=O)C(O)S + [H] | 102.6 |
| C-H | CS(=O)[CH]C(=O)C(O)S + [H] | 95.2 |
| C-H | CS(=O)CC(=O)[C](O)S + [H] | 73.3 |
| O-H | CS(=O)CC(=O)C([O])S + [H] | 104.6 |
| S-H | CS(=O)CC(=O)C(O)[S] + [H] | 87.9 |

CSC(O)C(C)=O:

| bond | radicals formed | enthalpy of homolysis (kcal/mol) |
| --- | --- | --- |
| C-S | [CH3] + CC(=O)C(O)[S] | 75.5 |
| C-S | C[S] + CC(=O)[CH]O | 56.0 |
| C-O | CS[CH]C(C)=O + [OH] | 82.7 |
| C-C | CS[CH]O + C[C]=O | 79.0 |
| C-C | CSC(O)[C]=O + [CH3] | 89.0 |
| C-H | [CH2]SC(O)C(C)=O + [H] | 95.1 |
| C-H | CS[C](O)C(C)=O + [H] | 78.0 |
| O-H | CSC([O])C(C)=O + [H] | 105.6 |
| C-H | [CH2]C(=O)C(O)SC + [H] | 95.8 |

N#CC(O)C(=O)CCF:

| bond | radicals formed | enthalpy of homolysis (kcal/mol) |
| --- | --- | --- |
| C-C | [C]#N + O=C([CH]O)CCF | 95.4 |
| C-O | N#C[CH]C(=O)CCF + [OH] | 82.4 |
| C-C | N#C[CH]O + O=[C]CCF | 71.3 |
| C-C | N#CC(O)[C]=O + [CH2]CF | 89.5 |
| C-C | [CH2]C(=O)C(O)C#N + [CH2]F | 85.3 |
| C-F | [CH2]CC(=O)C(O)C#N + [F] | 112.0 |
| C-H | N#C[C](O)C(=O)CCF + [H] | 76.2 |
| O-H | N#CC([O])C(=O)CCF + [H] | 109.5 |
| C-H | N#CC(O)C(=O)[CH]CF + [H] | 93.7 |
| C-H | N#CC(O)C(=O)C[CH]F + [H] | 100.0 |

N#CC(O)C(=O)CO:

| bond | radicals formed | enthalpy of homolysis (kcal/mol) |
| --- | --- | --- |
| C-C | [C]#N + O=C([CH]O)CO | 94.7 |
| C-O | N#C[CH]C(=O)CO + [OH] | 80.6 |
| C-C | N#C[CH]O + O=[C]CO | 70.9 |
| C-C | N#CC(O)[C]=O + [CH2]O | 85.5 |
| C-O | [CH2]C(=O)C(O)C#N + [OH] | 87.2 |
| C-H | N#C[C](O)C(=O)CO + [H] | 75.7 |
| O-H | N#CC([O])C(=O)CO + [H] | 109.8 |
| C-H | N#CC(O)C(=O)[CH]O + [H] | 79.6 |
| O-H | N#CC(O)C(=O)C[O] + [H] | 107.7 |

NC(=O)CC(=O)CO:

| bond | radicals formed | enthalpy of homolysis (kcal/mol) |
| --- | --- | --- |
| C-N | [NH2] + O=[C]CC(=O)CO | 101.6 |
| C-C | N[C]=O + [CH2]C(=O)CO | 81.8 |
| C-C | [CH2]C(N)=O + O=[C]CO | 83.7 |
| C-C | NC(=O)C[C]=O + [CH2]O | 83.6 |
| C-O | [CH2]C(=O)CC(N)=O + [OH] | 89.5 |
| N-H | [NH]C(=O)CC(=O)CO + [H] | 114.7 |
| C-H | NC(=O)[CH]C(=O)CO + [H] | 91.4 |
| C-H | NC(=O)CC(=O)[CH]O + [H] | 79.8 |
| O-H | NC(=O)CC(=O)C[O] + [H] | 108.7 |

NCCC(=O)C(O)O:

| bond | radicals formed | enthalpy of homolysis (kcal/mol) |
| --- | --- | --- |
| C-N | [NH2] + [CH2]CC(=O)C(O)O | 87.9 |
| C-C | [CH2]N + [CH2]C(=O)C(O)O | 78.0 |
| C-C | [CH2]CN + O=[C]C(O)O | 89.6 |
| C-C | NCC[C]=O + O[CH]O | 84.0 |
| C-O | NCCC(=O)[CH]O + [OH] | 82.7 |
| N-H | [NH]CCC(=O)C(O)O + [H] | 100.5 |
| C-H | N[CH]CC(=O)C(O)O + [H] | 92.2 |
| C-H | NC[CH]C(=O)C(O)O + [H] | 93.9 |
| C-H | NCCC(=O)[C](O)O + [H] | 72.4 |
| O-H | NCCC(=O)C([O])O + [H] | 103.6 |

O=C(CBr)C(O)Cl:

| bond | radicals formed | enthalpy of homolysis (kcal/mol) |
| --- | --- | --- |
| C-C | O=[C]C(O)Cl + [CH2]Br | 85.6 |
| C-Br | [CH2]C(=O)C(O)Cl + [Br] | 61.4 |
| C-C | O=[C]CBr + O[CH]Cl | 79.6 |
| C-O | O=C([CH]Cl)CBr + [OH] | 89.5 |
| C-Cl | O=C([CH]O)CBr + [Cl] | 66.0 |
| C-H | O=C([CH]Br)C(O)Cl + [H] | 91.2 |
| C-H | O=C(CBr)[C](O)Cl + [H] | 82.7 |
| O-H | [O]C(Cl)C(=O)CBr + [H] | 106.7 |

O=C(CCO)C(O)Br:

| bond | radicals formed | enthalpy of homolysis (kcal/mol) |
| --- | --- | --- |
| C-C | O=[C]C(O)Br + [CH2]CO | 91.0 |
| C-C | [CH2]C(=O)C(O)Br + [CH2]O | 82.3 |
| C-O | [CH2]CC(=O)C(O)Br + [OH] | 95.7 |
| C-C | O=[C]CCO + O[CH]Br | 82.8 |
| C-O | O=C([CH]Br)CCO + [OH] | 93.2 |
| C-Br | O=C([CH]O)CCO + [Br] | 53.1 |
| C-H | O=C([CH]CO)C(O)Br + [H] | 93.5 |
| C-H | O=C(C[CH]O)C(O)Br + [H] | 95.0 |
| O-H | [O]CCC(=O)C(O)Br + [H] | 107.3 |
| C-H | O=C(CCO)[C](O)Br + [H] | 84.4 |
| O-H | [O]C(Br)C(=O)CCO + [H] | 104.4 |